Calculated positions (Å), relaxed molecules. Atoms in no particular order

atom  x (Å)  y (Å)  z (Å)
C1    1.55   -3.56  -1.13
H2    1.11   -0.27  1.56
C3    -2.35  2.79   0.33
O4    -2.86  3.35   1.27
H5    -2.17  3.51   -1.67
C6    1.07   -0.40  0.47
H7    -0.99  0.78   1.78
O8    1.34   -2.22  -1.10
C9    2.25   0.39   -0.09
C10   -1.16  0.68   0.71
C11   -1.59  3.53   -0.74
H12   -2.55  1.01   -0.87
C13   1.30   -1.85  0.21
H14   1.51   -2.93  2.08
H15   -1.43  4.55   -0.44
O16   2.12   1.37   -0.79
C17   1.49   -2.93  1.00
H18   -0.64  3.03   -0.94
C19   -2.43  1.28   0.18
C20   -0.23  0.11   -0.05
H21   1.60   -4.01  -2.11
H22   -3.29  0.93   0.75
C23   1.66   -4.05  0.13
H24   1.83   -5.08  0.40
H25   3.24   0.01   0.18
H26   -0.38  0.02   -1.12

SMILES: CC(=O)C/C=C/[C@H](C=O)c1ccco1

---

atom  x (Å)  y (Å)  z (Å)
H1    0.47   -2.48  -2.26
H2    3.65   1.65   0.37
C3    -2.29  -1.99  -0.60
H4    4.13   0.33   -1.66
C5    1.48   1.43   1.98
C6    -2.83  -0.03  -2.49
C7    -3.57  -1.47  -0.71
H8    -0.03  -0.49  0.88
C9    0.88   -0.30  0.32
C10   -3.85  -0.49  -1.66
H11   -0.54  2.82   4.27
H12   -0.75  -0.18  -3.01
H13   2.52   -1.38  -2.44
H14   -0.68  1.43   2.04
C15   0.14   -2.08  -1.30
S16   2.73   2.08   2.97
C17   0.24   1.73   2.51
C18   1.78   0.66   0.77
H19   -2.08  -2.76  0.14
H20   1.96   3.30   4.93
H21   0.14   -2.92  -0.59
C22   3.22   0.15   -1.10
C23   -1.55  -0.55  -2.37
C24   1.13   -1.04  -0.84
C25   0.32   2.49   3.71
H26   -3.03  0.73   -3.22
C27   2.95   0.89   0.04
C28   1.61   2.75   4.08
H29   -4.85  -0.09  -1.75
C30   -1.26  -1.54  -1.42
C31   2.31   -0.81  -1.54
H32   -4.36  -1.83  -0.06

SMILES: c1ccc(Cc2cccc(-c3cccs3)c2)cc1

---

atom  x (Å)  y (Å)  z (Å)
N1    -0.32  -0.32  -4.16
C2    0.61   0.83   0.90
C3    0.52   1.35   3.19
C4    0.18   -1.42  -0.05
C5    0.56   -1.78  -2.47
H6    0.84   -1.96  -4.59
C7    -0.01  -1.02  -1.45
H8    1.15   -2.66  -2.24
O9    -0.35  0.28   3.59
H10   1.44   1.41   3.76
H11   -1.48  1.24   -3.50
H12   0.15   -2.49  0.13
H13   0.47   -1.06  1.99
H14   -0.74  1.91   4.92
H15   -1.57  2.01   3.28
C16   -0.89  0.38   -3.19
H17   -1.29  0.68   -1.10
C18   0.39   -0.61  1.01
C19   -0.74  1.64   3.87
H20   0.76   1.21   -0.11
N21   0.70   1.70   1.83
C22   -0.77  0.08   -1.83
C23   0.39   -1.39  -3.79

SMILES: C(=C/c1ccncc1)/C=N\[C@H]1CO1

---

atom  x (Å)  y (Å)  z (Å)
O1    1.03   1.68   1.19
C2    -1.07  -0.40  -0.81
C3    -0.07  -0.54  1.45
H4    1.76   0.87   3.02
H5    -1.20  -0.06  -4.00
C6    1.13   0.25   1.00
H7    -0.29  -0.33  2.49
H8    -0.82  -1.76  -3.72
H9    -1.02  1.68   0.93
C10   -0.58  -0.75  -3.41
H11   -2.12  -0.88  0.92
C12   -1.32  -0.21  0.62
C13   1.99   0.94   1.96
H14   1.55   -0.02  0.04
H15   3.02   1.15   1.70
H16   0.16   -1.61  1.35
C17   -0.83  -0.56  -1.99
O18   -1.78  1.10   0.91
H19   0.46   -0.55  -3.65

SMILES: CC#C[C@H](O)C[C@@H]1CO1

---

atom  x (Å)  y (Å)  z (Å)
N1    0.46   -0.26  -2.14
C2    0.59   -0.75  0.76
H3    3.05   -1.29  1.87
C4    0.25   0.85   -1.20
H5    -2.44  0.57   1.88
C6    -2.71  0.03   0.98
H7    0.51   0.09   -3.09
H8    0.16   -1.05  1.72
C9    -1.69  -0.18  -0.04
H10   -3.54  -0.66  1.07
O11   -2.71  0.82   -0.21
Si12  2.37   -0.25  1.07
H13   -0.49  1.52   -1.63
H14   1.35   -0.71  -1.95
H15   1.16   1.44   -1.03
H16   0.58   -1.64  0.13
H17   -0.34  1.20   0.81
H18   -1.80  -1.02  -0.71
C19   -0.29  0.34   0.13
H20   2.43   1.04   1.79
H21   3.11   -0.10  -0.21

SMILES: NC[C@H](C[SiH3])[C@H]1CO1

---

atom  x (Å)  y (Å)  z (Å)
C1    -1.59  1.75   -2.69
C2    -0.82  0.78   -3.34
C3    1.76   -1.27  0.81
C4    -1.51  0.38   -0.68
O5    -0.40  -2.99  -1.44
H6    -3.05  2.81   -3.84
H7    -1.38  3.24   -4.22
O8    1.20   -0.21  4.29
O9    3.12   -0.69  3.22
H10   1.26   0.31   6.24
C11   -0.28  -1.83  -0.62
C12   -0.75  -0.58  -1.34
H13   -0.86  -1.94  0.30
C14   -1.92  1.53   -1.35
H15   -1.30  -3.03  -1.75
H16   -1.77  0.23   0.36
O17   -0.16  -0.61  2.07
C18   1.97   0.03   5.47
C19   -2.06  2.97   -3.41
H20   0.18   -1.12  -3.20
H21   -0.55  0.93   -4.37
C22   1.92   -0.57  3.24
H23   -2.51  2.27   -0.82
H24   -2.13  3.82   -2.74
C25   1.03   -0.81  2.00
H26   2.84   -1.26  0.89
C27   -0.41  -0.37  -2.68
H28   2.51   -0.87  5.76
H29   2.69   0.83   5.30
C30   1.18   -1.72  -0.31
H31   1.82   -2.04  -1.12

SMILES: COC(=O)C(=O)/C=C\[C@H](O)c1ccc(C)cc1